## Bonds broken and formed, computed (isolated molecules, 298.15 K, bond dissociation enthalpies in kJ/mol, ±2 kJ/mol)

COC(=O)c1cnno1 + Br -> CBr + O=C(O)c1cnno1
Broken: C-O in COC(=O)c1cnno1 381.8, Br-H in Br 364.7
Formed: C-Br in CBr 293.5, O-H in O=C(O)c1cnno1 469.8
ΔH = 746.5 - 763.3 = -16.8 kJ/mol